## Computed bonds broken and formed (isolated molecules, 298.15 K, bond dissociation enthalpies in kJ/mol, from a machine-learned potential, ±1.8 kJ/mol)

CPC(=O)O + CCl → CPC + O=C(O)Cl; broken P-C in CPC(=O)O 299.7, C-Cl in CCl 349.7; formed P-C in CPC 304.9, C-Cl in O=C(O)Cl 352.0; ΔH 649.4 - 656.9 = -7.5 kJ/mol

CPCC(=O)O + Br → O=C(O)Br + CPC; broken C-C in CPCC(=O)O 372.6, Br-H in Br 364.7; formed C-Br in O=C(O)Br 287.7, C-H in CPC 408.0; ΔH 737.3 - 695.7 = 41.6 kJ/mol

CPCCCO + F → CPF + CCCO; broken P-C in CPCCCO 301.0, F-H in F 570.3; formed P-F in CPF 488.2, C-H in CCCO 424.7; ΔH 871.3 - 912.9 = -41.6 kJ/mol